# Conformers (computed, isolated molecules, atoms numbered as in the SMILES, hydrogens last, ±0.4 kJ/mol)

## C=C[C@@H](NO)OC(=O)[C@]1(B(O)O)C[C@@H](C(F)F)C[C@@H]2CSCC[C@H]21

{"conformer": "1", "shape": "C1-C2-C3-N4 128°; C2-C3-N4-O5 63°; C3-N4-O5-H30 -124°; C2-C3-O6-C7 86°; C3-O6-C7-O8 6°; hydrogen bond O11-H···O8 1.82 Å", "relative_energy_kj_per_mol": 0.00}
{"conformer": "2", "shape": "C1-C2-C3-N4 -119°; C2-C3-N4-O5 -177°; C3-N4-O5-H30 123°; C2-C3-O6-C7 96°; C3-O6-C7-O8 -6°", "relative_energy_kj_per_mol": 19.77}
{"conformer": "3", "shape": "C1-C2-C3-N4 129°; C2-C3-N4-O5 49°; C3-N4-O5-H30 124°; C2-C3-O6-C7 83°; C3-O6-C7-O8 5°", "relative_energy_kj_per_mol": 20.01}
{"conformer": "4", "shape": "C1-C2-C3-N4 -121°; C2-C3-N4-O5 178°; C3-N4-O5-H30 118°; C2-C3-O6-C7 134°; C3-O6-C7-O8 -5°", "relative_energy_kj_per_mol": 30.26}
{"conformer": "5", "shape": "C1-C2-C3-N4 129°; C2-C3-N4-O5 -78°; C3-N4-O5-H30 119°; C2-C3-O6-C7 88°; C3-O6-C7-O8 3°; hydrogen bond O12-H···O8 1.99 Å", "relative_energy_kj_per_mol": 33.15}

## C=C[C@@H](Nc1ccccn1)c1c(C(C)=O)nsc1CCO

{"conformer": "1", "shape": "C1-C2-C3-N4 -146°; C2-C3-N4-C5 -160°; C3-N4-C5-C6 -163°; C2-C3-C11-C12 -61°; C11-C12-C13-C14 162°; hydrogen bond N4-H···O15 2.00 Å", "relative_energy_kj_per_mol": 0.00}
{"conformer": "2", "shape": "C1-C2-C3-N4 119°; C2-C3-N4-C5 -166°; C3-N4-C5-C6 -163°; C2-C3-C11-C12 -66°; C11-C12-C13-C14 176°; hydrogen bond N4-H···O15 2.06 Å", "relative_energy_kj_per_mol": 0.39}
{"conformer": "3", "shape": "C1-C2-C3-N4 132°; C2-C3-N4-C5 76°; C3-N4-C5-C6 161°; C2-C3-C11-C12 160°; C11-C12-C13-C14 -172°; hydrogen bond N4-H···O15 2.17 Å", "relative_energy_kj_per_mol": 19.26}
{"conformer": "4", "shape": "C1-C2-C3-N4 141°; C2-C3-N4-C5 75°; C3-N4-C5-C6 161°; C2-C3-C11-C12 156°; C11-C12-C13-C14 -170°; hydrogen bond N4-H···O15 2.17 Å", "relative_energy_kj_per_mol": 20.47}
{"conformer": "5", "shape": "C1-C2-C3-N4 -4°; C2-C3-N4-C5 -74°; C3-N4-C5-C6 -15°; C2-C3-C11-C12 -59°; C11-C12-C13-C14 160°; hydrogen bond N4-H···O15 2.10 Å", "relative_energy_kj_per_mol": 25.36}

## C=C[C@@](O)(C#N)Sc1nc(Cl)ncc1S(=O)(=O)Nc1nscc1S

{"conformer": "1", "shape": "C1-C2-C3-O4 -118°; C2-C3-O4-H28 -64°; C2-C3-S7-C8 63°; C3-S7-C8-N9 24°; C13-C14-S15-O16 133°; hydrogen bond O4-H···N9 1.94 Å", "relative_energy_kj_per_mol": 0.00}
{"conformer": "2", "shape": "C1-C2-C3-O4 -136°; C2-C3-O4-H28 -178°; C2-C3-S7-C8 174°; C3-S7-C8-N9 -5°; C13-C14-S15-O16 126°; hydrogen bond O4-H···N9 1.94 Å", "relative_energy_kj_per_mol": 10.62}
{"conformer": "3", "shape": "C1-C2-C3-O4 143°; C2-C3-O4-H28 -61°; C2-C3-S7-C8 75°; C3-S7-C8-N9 -2°; C13-C14-S15-O16 -5°; hydrogen bond O4-H···N9 1.95 Å", "relative_energy_kj_per_mol": 11.86}
{"conformer": "4", "shape": "C1-C2-C3-O4 -136°; C2-C3-O4-H28 -176°; C2-C3-S7-C8 179°; C3-S7-C8-N9 -16°; C13-C14-S15-O16 -5°; hydrogen bond O4-H···N9 1.94 Å", "relative_energy_kj_per_mol": 13.68}
{"conformer": "5", "shape": "C1-C2-C3-O4 145°; C2-C3-O4-H28 -67°; C2-C3-S7-C8 62°; C3-S7-C8-N9 26°; C13-C14-S15-O16 131°; hydrogen bond O4-H···N9 1.94 Å", "relative_energy_kj_per_mol": 20.31}